Calculated isomers of C11H10F6N2O2SSi (gas phase, 298.15 K, machine-learned potential, ±0.3 kcal/mol)

isomer: ΔH relative to the lowest isomer listed (kcal/mol)
COC(=O)C[Si@](C)(c1cnsc1C(F)(F)F)[C@H](C#N)C(F)(F)F: 0.0
COC(=O)C[Si@](C)(c1cnsc1C(F)(F)F)[C@@H](C#N)C(F)(F)F: 0.4